Bond lengths and angles (calculated, gas phase, atoms numbered as in the SMILES, hydrogens last):

**CN(c1ccc2cccnc2c1)[C@@H]1C[C@H](CN)[C@@H](CN)C[C@@H]1O**

bond     length (Å)
C1-N2    1.465
N2-C3    1.437
C3:C4    1.420
C4:C5    1.369
C5:C6    1.417
C6:C7    1.413
C7:C8    1.369
C8:C9    1.413
C9:N10   1.314
N10:C11  1.364
C11:C12  1.417
N2-C13   1.474
C13-C14  1.524
C14-C15  1.527
C15-C16  1.525
C16-N17  1.463
C15-C18  1.532
C18-C19  1.528
C19-N20  1.464
C18-C21  1.525
C21-C22  1.515
C22-O23  1.419
C12:C3   1.369
C22-C13  1.530
C11:C6   1.417
C1-H24   1.087
C1-H25   1.098
C1-H26   1.087
C4-H27   1.082
C5-H28   1.082
C7-H29   1.082
C8-H30   1.080
C9-H31   1.084
C12-H32  1.081
C13-H33  1.103
C14-H34  1.095
C14-H35  1.089
C15-H36  1.096
C16-H37  1.099
C16-H38  1.090
N17-H39  1.011
N17-H40  1.011
C18-H41  1.095
C19-H42  1.095
C19-H43  1.091
N20-H44  1.012
N20-H45  1.011
C21-H46  1.092
C21-H47  1.092
C22-H48  1.095
O23-H49  0.966

angle      value (degrees)
C1-N2-C3   109.9
C1-N2-C13  112.6
C3-N2-C13  113.6
N2-C3-C4   120.8
N2-C3-C12  119.3
C4-C3-C12  119.9
C3-C4-C5   120.6
C4-C5-C6   120.4
C5-C6-C7   123.0
C5-C6-C11  119.1
C7-C6-C11  117.9
C6-C7-C8   119.0
C7-C8-C9   118.7
C8-C9-N10  124.4

**CC(C)CNC(=O)NC[N+](=O)[O-]**

bond     length (Å)
C1-C2    1.523
C2-C3    1.523
C2-C4    1.527
C4-N5    1.450
N5-C6    1.354
C6=O7    1.215
C6-N8    1.403
N8-C9    1.407
C9-N10   1.530
N10=O11  1.216
N10-O12  1.219
C1-H13   1.091
C1-H14   1.089
C1-H15   1.090
C2-H16   1.096
C3-H17   1.090
C3-H18   1.091
C3-H19   1.089
C4-H20   1.091
C4-H21   1.089
N5-H22   1.003
N8-H23   1.007
C9-H24   1.085
C9-H25   1.083

angle        value (degrees)
C1-C2-C3     111.2
C1-C2-C4     111.5
C3-C2-C4     109.0
C2-C4-N5     113.8
C4-N5-C6     121.8
N5-C6-O7     124.6
N5-C6-N8     114.2
O7-C6-N8     121.2
C6-N8-C9     115.8
N8-C9-N10    112.8
C9-N10-O11   115.7
C9-N10-O12   118.2
O11-N10-O12  126.2